Enthalpies of isomers, calculated (gas phase, 298.15 K):

**C13H13F3 (±3 kJ/mol)**

| isomer | relative enthalpy (kJ/mol) |
| --- | --- |
| C#Cc1cc(C(C)(C)C)cc(C(F)(F)F)c1 | 29.4 |
| FC(F)(F)C/C=C/c1cccc(C2CC2)c1 | 0.0 |

**C9H6N4O3S (±3 kJ/mol)**

| isomer | relative enthalpy (kJ/mol) |
| --- | --- |
| O=C(Nc1ccncc1C(=O)O)c1csnn1 | 0.0 |
| C#CN(Cc1ccoc1C(=O)O)c1nnns1 | 370.0 |

**C8H11NO2 (±0.9 kJ/mol)**

| isomer | relative enthalpy (kJ/mol) |
| --- | --- |
| COC(=O)[C@@H]1CCC[C@H]1C#N | 0.0 |
| COC(=O)[C@@H]1CCC[C@@H]1C#N | 4.7 |

**C10H19N3 (±1 kJ/mol)**

| isomer | relative enthalpy (kJ/mol) |
| --- | --- |
| C1CC[C@@H]2N[C@@H]3NCNC[C@@H]3[C@@H]2C1 | 8.5 |
| C1CC[C@@H]2N[C@@H]3NCNC[C@H]3[C@@H]2C1 | 6.6 |
| C1CC[C@@H]2N[C@@H]3NCNC[C@@H]3[C@H]2C1 | 0.0 |
| C1CC[C@@H]2N[C@@H]3NCNC[C@H]3[C@H]2C1 | 27.0 |

**C14H12ClF3 (±3 kJ/mol)**

| isomer | relative enthalpy (kJ/mol) |
| --- | --- |
| FC(F)(F)c1ccc(/C=C/C=C/C=C/CCl)cc1 | 42.5 |
| FC(F)(F)c1ccc([C@H]2C=C[C@@H](CCl)C=C2)cc1 | 0.0 |

**C11H10FNO (±1 kJ/mol)**

| isomer | relative enthalpy (kJ/mol) |
| --- | --- |
| CC#CC/C(=N\O)c1ccc(F)cc1 | 0.0 |
| CC#CC/C(=N/O)c1ccc(F)cc1 | 7.7 |

**C16H29N3O (±4 kJ/mol)**

| isomer | relative enthalpy (kJ/mol) |
| --- | --- |
| CN/C(=C(\NC(C)=O)C1CCC1)C1(N)CCCCCC1 | 121.2 |
| O=C(C[C@@H]1CCCNC1)[C@@H]1CCC[C@@H]2NCNC[C@H]2C1 | 47.9 |
| O=C(N[C@@H]1CC[C@H]2CCCCC[C@@H]2CNC1)C1CNC1 | 112.9 |
| CO[C@@H]1CCCC[C@@](CCCc2ccn[nH]2)(N(C)C)C1 | 155.4 |
| NN[C@H]1CC[C@@H](NC(=O)[C@@H]2CC[C@H]3CCC[C@@H]3C2)CC1 | 0.0 |

**C8H12BrF4NO (±1 kJ/mol)**

| isomer | relative enthalpy (kJ/mol) |
| --- | --- |
| FC(F)(F)O[C@@]1(F)CCNCCC[C@H]1Br | 3.8 |
| FC(F)(F)O[C@@]1(F)CCNCCC[C@@H]1Br | 0.0 |